A distorted molecule: calculated positions (Å) and forces (kJ/mol/Å, ±0.9); atoms in the order of the SMILES, hydrogens last

**CS[C@](N)(O)CP(C)C**

Energy above the relaxed shape: 1009.3 kJ/mol

atom x y z Fx Fy Fz
C1 1.139 1.852 -1.849 447.9 -356.7 327.6
S2 1.220 2.120 -0.017 -77.5 -106.8 -14.0
C3 -0.553 1.382 0.601 185.0 151.9 -215.3
N4 -1.369 2.394 -0.097 -936.7 -3955.5 -1276.5
O5 -0.507 1.614 1.928 178.4 -364.0 282.8
C6 -0.738 -0.167 0.188 -133.9 596.4 22.3
P7 0.253 -1.163 1.232 255.5 -225.5 -427.1
C8 1.576 -1.680 -0.395 -133.1 37.1 146.6
C9 -0.835 -2.486 0.675 63.2 -514.9 768.7
H10 2.112 2.217 -2.155 -38.3 37.4 -69.0
H11 1.096 0.758 -2.035 40.3 46.2 12.7
H12 0.289 2.179 -2.169 -437.8 282.2 -223.9
H13 -1.300 3.034 0.178 542.0 3707.7 1580.1
H14 -2.489 2.190 0.451 338.8 42.2 -227.5
H15 0.077 0.690 2.360 -230.1 364.5 -148.1
H16 -1.771 -0.323 0.452 -61.5 -21.8 7.2
H17 -0.710 -0.011 -0.875 49.4 -117.6 -61.5
H18 2.239 -0.845 -0.405 60.6 40.8 -34.8
H19 1.082 -1.870 -1.405 24.7 29.2 165.1
H20 2.048 -2.552 0.040 20.6 -21.4 -34.2
H21 -1.537 -2.469 1.697 18.8 -23.7 -335.6
H22 -1.064 -2.786 -0.281 -137.7 71.5 -211.9
H23 -0.398 -3.675 0.971 -38.6 300.9 -33.8